# Enthalpies of isomers of C20H20O4 (computed, isolated molecules, 298.15 K, machine-learned potential, ±1.4 kJ/mol)

isomer: ΔH relative to the lowest isomer listed (kJ/mol)
- CO/C(=C/c1ccc(C=O)cc1)c1ccccc1O[C@@H]1CCOC1: 0
- CO/C(=C\c1ccc(C=O)cc1)c1ccccc1O[C@@H]1CCOC1: 5